**Computed reaction enthalpies from bond strengths (gas phase, 298.15 K, bond dissociation enthalpies in kJ/mol, ±2 kJ/mol)**

N#Cc1ccc(F)nc1 + [H][H] → N#Cc1cccnc1 + F; broken C-F in N#Cc1ccc(F)nc1 528.9, H-H in [H][H] 435.4; formed C-H in N#Cc1cccnc1 452.3, F-H in F 570.3; ΔH 964.3 - 1022.6 = -58.3 kJ/mol

N#Cc1ccc(N)nc1 + S → N#Cc1ccc(S)nc1 + N; broken C-N in N#Cc1ccc(N)nc1 450.9, S-H in S 380.5; formed C-S in N#Cc1ccc(S)nc1 359.5, N-H in N 448.6; ΔH 831.4 - 808.1 = 23.3 kJ/mol